Computed vibrations (gas phase, harmonic)

C=CC(=O)CCO, C5H8O2

Harmonic vibrations (cm^-1): 59, 120, 170, 217, 275, 407, 425, 524, 542, 581, 684, 770, 898, 964, 978, 996, 1026, 1070, 1106, 1201, 1227, 1269, 1307, 1401, 1403, 1434, 1448, 1456, 1512, 1667, 1728, 3031, 3039, 3086, 3108, 3159, 3187, 3250, 3803
Zero-point energy: 326 kJ/mol
Entropy at 298.15 K (vibrations below 60 cm^-1 counted as 60): 359.2 J/(mol K)
Rotational constants (GHz): 5.783, 1.597, 1.343

C=C[C@@H]([SiH3])O/C=C\O, C5H10O2Si

Harmonic vibrations (cm^-1): 21, 76, 109, 124, 152, 214, 221, 288, 358, 457, 525, 554, 587, 613, 654, 724, 769, 836, 874, 929, 940, 945, 959, 962, 1007, 1020, 1062, 1111, 1155, 1206, 1241, 1316, 1346, 1367, 1420, 1446, 1683, 1733, 2255, 2264, 2276, 2994, 3151, 3162, 3219, 3252, 3255, 3795
Zero-point energy: 363 kJ/mol
Entropy at 298.15 K (vibrations below 60 cm^-1 counted as 60): 414.9 J/(mol K)
Rotational constants (GHz): 2.369, 1.039, 0.788